Heats of reaction, computed (isolated molecules, 298.15 K, ±0.5 to 1.2 kcal/mol):

| reaction | heat of reaction (kcal/mol) | ΔG (kcal/mol) |
| --- | --- | --- |
| C#CCn1ccnc1 + ClCl (chlorine) -> C#CC(Cl)n1ccnc1 + Cl (hydrogen chloride) | -25.9 | -25.3 |
| C#CCn1ccnc1 + ClCl (chlorine) -> C#CCn1ccnc1Cl + Cl (hydrogen chloride) | -27.7 | -27.1 |
| C#CCn1ccnc1 + C (methane) -> C#C (acetylene) + CCn1ccnc1 | 2.5 | 2.5 |
| C#CCn1ccnc1 + [H][H] (hydrogen) -> C=CCn1ccnc1 | -44.0 | -34.9 |
| C#CN(C#N)C1CCC1 + [H][H] (hydrogen) -> C=CN(C#N)C1CCC1 | -51.1 | -41.8 |
| C#CN(C#N)C1CCC1 + [H][H] (hydrogen) -> C#CN(C#N)CCCC | -32.3 | -25.3 |
| C#CN(C#N)C1CCC1 + ClCl (chlorine) -> C#CN(C#N)C1(Cl)CCC1 + Cl (hydrogen chloride) | -30.6 | -29.6 |
| C#CN(C#N)C1CCC1 + ClCl (chlorine) -> C#CN(C#N)C1CCC1Cl + Cl (hydrogen chloride) | -30.5 | -29.9 |
| C#CN(C(=O)Nc1conn1)C1CNCC(F)C1(F)OC + ClCl (chlorine) -> C#CN(C(=O)Nc1conn1)C1CNCC(F)(Cl)C1(F)OC + Cl (hydrogen chloride) | -27.1 | -25.6 |
| C#CN(C(=O)Nc1conn1)C1CNCC(F)C1(F)OC + ClCl (chlorine) -> C#CN(C(=O)Nc1conn1)C1C(Cl)NCC(F)C1(F)OC + Cl (hydrogen chloride) | -29.5 | -28.7 |
| C#CN(C(=O)Nc1conn1)C1CNCC(F)C1(F)OC + O[N+](=O)[O-] (nitric acid) -> C#CN(C(=O)Nc1nnoc1[N+](=O)[O-])C1CNCC(F)C1(F)OC + O (water) | -11.8 | -9.8 |
| C#CN(C(=O)Nc1conn1)C1CNCC(F)C1(F)OC + O (water) -> C#CN(C(=O)O)C1CNCC(F)C1(F)OC + Nc1conn1 | 9.0 | 7.0 |
| C#CN(C(=O)c1ccncc1)C1CC1 + ClCl (chlorine) -> C#CN(C(=O)c1ccncc1Cl)C1CC1 + Cl (hydrogen chloride) | -27.5 | -26.9 |
| C#CN(C(=O)c1ccncc1)C1CC1 + O (water) -> C#CNC1CC1 + O=C(O)c1ccncc1 | 0.1 | -1.8 |
| C#CN(C(=O)c1ccncc1)C1CC1 + C (methane) -> C#CN(C=O)C1CC1 + Cc1ccncc1 | 4.5 | 1.3 |
| C#CN(C(=O)c1ccncc1)C1CC1 + [H][H] (hydrogen) -> C=CN(C(=O)c1ccncc1)C1CC1 | -48.7 | -39.0 |
| C#CN(C(=O)c1nccc(C(C)=O)n1)C1CCCCCC1C(F)F + CN (methylamine) -> C#CN(C(=O)c1nccc(C(C)=NC)n1)C1CCCCCC1C(F)F + O (water) | 0.3 | 1.4 |
| C#CN(C(=O)c1nccc(C(C)=O)n1)C1CCCCCC1C(F)F + ClCl (chlorine) -> C#CN(C(=O)c1ncc(Cl)c(C(C)=O)n1)C1CCCCCC1C(F)F + Cl (hydrogen chloride) | -21.2 | -20.2 |
| C#CN(C(=O)c1nccc(C(C)=O)n1)C1CCCCCC1C(F)F + O (water) -> C#CNC1CCCCCC1C(F)F + CC(=O)c1ccnc(C(=O)O)n1 | 1.8 | -0.8 |
| C#CN(C(=O)c1nccc(C(C)=O)n1)C1CCCCCC1C(F)F + O (water) -> C#CN(C(=O)c1nccc(C(C)(O)O)n1)C1CCCCCC1C(F)F | -3.8 | 8.4 |
| C#CN(C)C(O)(c1ncc[nH]1)c1ccncc1CC1CCC1 + [H][H] (hydrogen) -> C#CN(C)C(O)(c1ncc[nH]1)c1ccncc1CC(C)CC | -32.7 | -25.1 |
| C#CN(C)C(O)(c1ncc[nH]1)c1ccncc1CC1CCC1 + ClCl (chlorine) -> C#CN(C)C(O)(c1ncc[nH]1)c1ccncc1C(Cl)C1CCC1 + Cl (hydrogen chloride) | -29.9 | -28.9 |
| C#CN(C)C(O)(c1ncc[nH]1)c1ccncc1CC1CCC1 + ClCl (chlorine) -> C#CN(C)C(O)(c1ncc[nH]1)c1ccncc1CC1CC(Cl)C1 + Cl (hydrogen chloride) | -31.3 | -30.3 |
| C#CN(C)C(O)(c1ncc[nH]1)c1ccncc1CC1CCC1 + C (methane) -> C#CN(C)C(O)c1ccncc1CC1CCC1 + Cc1ncc[nH]1 | 6.5 | 2.4 |